Computed conformers (isolated molecules, atoms numbered as in the SMILES, hydrogens last, machine-learned potential, ±0.4 kJ/mol)

CC[C@@H]1CO[C@H](N(C)C)C1

| conformer | shape | relative energy (kJ/mol) |
| --- | --- | --- |
| 1 | C1-C2-C3-C4 -180°; O5-C6-N7-C8 -54° | 0.0 |
| 2 | C1-C2-C3-C4 -64°; O5-C6-N7-C8 -55° | 0.4 |
| 3 | C1-C2-C3-C4 -180°; O5-C6-N7-C8 56° | 3.1 |
| 4 | C1-C2-C3-C4 -64°; O5-C6-N7-C8 56° | 3.3 |
| 5 | C1-C2-C3-C4 63°; O5-C6-N7-C8 -54° | 6.5 |

N#C/C=C\[C@@H](O)Cc1ccccc1

| conformer | shape | relative energy (kJ/mol) |
| --- | --- | --- |
| 1 | C3-C4-C5-O6 154°; C4-C5-O6-H17 176°; C4-C5-C7-C8 180°; C5-C7-C8-C9 -82° | 0.0 |
| 2 | C3-C4-C5-O6 128°; C4-C5-O6-H17 -64°; C4-C5-C7-C8 61°; C5-C7-C8-C9 69° | 4.5 |
| 3 | C3-C4-C5-O6 137°; C4-C5-O6-H17 74°; C4-C5-C7-C8 -63°; C5-C7-C8-C9 89° | 5.9 |
| 4 | C3-C4-C5-O6 133°; C4-C5-O6-H17 178°; C4-C5-C7-C8 62°; C5-C7-C8-C9 68° | 8.2 |

CCC(=O)N(C)CBr

| conformer | shape | relative energy (kJ/mol) |
| --- | --- | --- |
| 1 | C1-C2-C3-O4 -1°; C2-C3-N5-C6 171°; C3-N5-C7-Br8 83° | 0.0 |
| 2 | C1-C2-C3-O4 -1°; C2-C3-N5-C6 172°; C3-N5-C7-Br8 82° | 0.1 |
| 3 | C1-C2-C3-O4 97°; C2-C3-N5-C6 -174°; C3-N5-C7-Br8 -83° | 4.9 |
| 4 | C1-C2-C3-O4 95°; C2-C3-N5-C6 -15°; C3-N5-C7-Br8 90° | 7.7 |

18
CCC(=O)N(C)CBr conformer 1, 0.0 kJ/mol
C -1.8114 0.4412 -1.9876
C -0.5313 -0.0195 -1.3145
C -0.6189 0.1074 0.1921
O -1.6031 0.5489 0.7475
N 0.4746 -0.3309 0.9267
C 0.4998 -0.0474 2.3527
C 1.7054 -0.6253 0.3236
Br 2.8571 0.9888 0.0350
H -1.7271 0.3285 -3.0668
H -2.0144 1.4841 -1.7590
H -2.6607 -0.1413 -1.6396
H -0.3197 -1.0600 -1.5705
H 0.3232 0.5663 -1.6616
H 1.0385 0.8808 2.5497
H 0.9952 -0.8660 2.8706
H -0.5206 0.0495 2.7026
H 1.6011 -1.0504 -0.6633
H 2.3125 -1.2548 0.9625

18
CCC(=O)N(C)CBr conformer 2, 0.1 kJ/mol
C -1.9105 0.9014 -1.7136
C -0.5969 0.8657 -0.9538
C -0.4202 -0.4412 -0.2103
O -1.2574 -1.3195 -0.2268
N 0.7647 -0.6186 0.4897
C 0.8518 -1.7921 1.3460
C 1.6238 0.4517 0.7745
Br 1.0638 1.5218 2.3751
H -2.0150 1.8505 -2.2355
H -1.9606 0.0945 -2.4402
H -2.7500 0.7820 -1.0337
H -0.5479 1.6823 -0.2297
H 0.2459 1.0018 -1.6350
H 0.2625 -1.6602 2.2540
H 1.8937 -1.9477 1.6139
H 0.4751 -2.6533 0.8064
H 1.6648 1.1802 -0.0216
H 2.6126 0.1007 1.0405

18
CCC(=O)N(C)CBr conformer 3, 4.9 kJ/mol
C 1.1695 -2.0279 -0.0484
C 0.1808 -1.2877 -0.9496
C 0.3833 0.2088 -0.8753
O 1.0415 0.8017 -1.7062
N -0.1489 0.8799 0.2163
C -0.0758 2.3326 0.2221
C -1.1019 0.2953 1.0640
Br -2.9711 0.4195 0.3612
H 1.0522 -3.1039 -0.1591
H 1.0279 -1.7789 1.0030
H 2.1909 -1.7663 -0.3181
H 0.3626 -1.5501 -1.9885
H -0.8480 -1.5609 -0.7160
H -0.0100 2.6799 1.2510
H -0.9608 2.7649 -0.2473
H 0.8047 2.6368 -0.3304
H -1.1517 0.8192 2.0106
H -0.9451 -0.7628 1.2107

18
CCC(=O)N(C)CBr conformer 4, 7.7 kJ/mol
C -0.1093 0.4947 -2.3017
C 0.5068 1.1184 -1.0495
C 0.9620 0.0521 -0.0816
O 2.1120 -0.3406 -0.0663
N 0.0014 -0.5178 0.7395
C -1.3136 0.0650 0.9443
C 0.4520 -1.4225 1.7238
Br 0.8734 -0.5188 3.4434
H -1.0018 -0.0847 -2.0680
H 0.6071 -0.1716 -2.7784
H -0.3851 1.2674 -3.0163
H -0.1890 1.8117 -0.5797
H 1.4030 1.6727 -1.3158
H -1.2811 0.8857 1.6628
H -1.7264 0.4184 0.0062
H -1.9736 -0.7060 1.3358
H -0.3168 -2.1394 1.9843
H 1.3791 -1.8847 1.4173

COc1ccc2ccc(-c3ccccc3)cc2n1

| conformer | shape | relative energy (kJ/mol) |
| --- | --- | --- |
| 1 | C1-O2-C3-C4 180°; C8-C9-C10-C11 142° | 0.0 |
| 2 | C1-O2-C3-C4 1°; C8-C9-C10-C11 143° | 24.2 |

CC(=O)N[C@@H]1C[C@@H](C#N)C[C@@H](C)[C@@]2(CO)COCC[C@H]12

| conformer | shape | relative energy (kJ/mol) |
| --- | --- | --- |
| 1 | C1-C2-N4-C5 -175°; C2-N4-C5-C6 -75°; C11-C13-C14-O15 -175°; C13-C14-O15-H37 -48°; C11 on C13 equatorial; C14 on C13 axial; C5 on C20 equatorial; hydrogen bond N4-H···O15 2.07 Å; hydrogen bond O15-H···O17 2.05 Å | 0.0 |
| 2 | C1-C2-N4-C5 -175°; C2-N4-C5-C6 -77°; C11-C13-C14-O15 -175°; C13-C14-O15-H37 -47°; C11 on C13 equatorial; C14 on C13 axial; C5 on C20 equatorial; hydrogen bond N4-H···O15 2.09 Å; hydrogen bond O15-H···O17 2.05 Å | 1.6 |
| 3 | C1-C2-N4-C5 -179°; C2-N4-C5-C6 -126°; C11-C13-C14-O15 -57°; C13-C14-O15-H37 163°; C11 on C13 equatorial; C14 on C13 axial; C5 on C20 equatorial; hydrogen bond N4-H···O15 2.00 Å | 3.3 |
| 4 | C1-C2-N4-C5 -169°; C2-N4-C5-C6 -64°; C11-C13-C14-O15 -168°; C13-C14-O15-H37 -57°; C11 on C13 equatorial; C14 on C13 axial; C5 on C20 equatorial; hydrogen bond N4-H···O15 2.13 Å; hydrogen bond O15-H···O17 2.06 Å | 12.7 |
| 5 | C1-C2-N4-C5 3°; C2-N4-C5-C6 -116°; C11-C13-C14-O15 -55°; C13-C14-O15-H37 177°; C11 on C13 equatorial; C14 on C13 axial; C5 on C20 equatorial; hydrogen bond N4-H···O15 2.01 Å | 13.5 |

CC(=O)N[C@@H]1C[C@@H](C#N)C[C@H](C)[C@]2(CO)COCC[C@@H]12

| conformer | shape | relative energy (kJ/mol) |
| --- | --- | --- |
| 1 | C1-C2-N4-C5 179°; C2-N4-C5-C6 -154°; C11-C13-C14-O15 56°; C13-C14-O15-H37 88°; C11 on C13 equatorial; C14 on C13 axial; C5 on C20 equatorial; hydrogen bond O15-H···O3 1.85 Å | 0.0 |
| 2 | C1-C2-N4-C5 179°; C2-N4-C5-C6 -141°; C11-C13-C14-O15 57°; C13-C14-O15-H37 99°; C11 on C13 equatorial; C14 on C13 axial; C5 on C20 equatorial; hydrogen bond O15-H···O3 1.93 Å | 12.8 |
| 3 | C1-C2-N4-C5 -180°; C2-N4-C5-C6 65°; C11-C13-C14-O15 -177°; C13-C14-O15-H37 46°; C11 on C13 equatorial; C14 on C13 axial; C5 on C20 equatorial; hydrogen bond O15-H···O17 1.98 Å | 13.7 |